## Electron affinities of radicals (computed, gas phase, 298.15 K, ±0.5 kcal/mol)

| radical | anion | electron affinity (kcal/mol) |
| --- | --- | --- |
| CC(C)CC=CCO[O] | CC(C)CC=CCO[O-] | 31.3 |
| CS(=O)(=O)C1CC[C](C#N)CC1 | CS(=O)(=O)C1CC[C-](C#N)CC1 | 40.9 |
| CS(=O)(=O)[C]1CCC(C#N)CC1 | CS(=O)(=O)[C-]1CCC(C#N)CC1 | 51.0 |
| [CH2]S(=O)(=O)c1ncc(O)cn1 | [CH2-]S(=O)(=O)c1ncc(O)cn1 | 53.5 |
| [CH2]C(=O)Oc1nc(C=C)cs1 | C=Cc1csc(OC([CH2-])=O)n1 | 62.7 |
| CS(=O)(=O)c1ncc([O])cn1 | CS(=O)(=O)c1ncc([O-])cn1 | 83.5 |